**Enthalpies of isomers (computed, gas phase, 298.15 K, ±0.2 kcal/mol)**

**C7H11NO2**

isomer: enthalpy above the lowest of these (kcal/mol)
CC(=O)OC/N=C\C1CC1: 3.0
CC(=O)OC/N=C/C1CC1: 0.0

**C7H9F3O3S**

C=C(CO/C=C/[S@](C)=O)OC(F)(F)F: 0.0
C=C(CO/C=C\[S@](C)=O)OC(F)(F)F: 1.8

**C11H7BrFN7O2**

O=C(Nc1n[nH]nc1Br)Nc1nccc(C#C/C=N/O)c1F: 0.2
O=C(Nc1n[nH]nc1Br)Nc1nccc(C#C/C=N\O)c1F: 0.0